Enthalpies of isomers (computed, gas phase, 298.15 K)

**C13H24O2S2 (±0.3 kcal/mol)**

| isomer | relative enthalpy (kcal/mol) |
| --- | --- |
| CC[C@@]1(C)CCO[C@@H]2CSCS[C@H](OC)C[C@@H]21 | 6.5 |
| CC[C@@]1(C)CCO[C@@H]2CSCS[C@@H](OC)C[C@H]21 | 3.5 |
| CC[C@@]1(C)CCO[C@@H]2CSCS[C@H](OC)C[C@H]21 | 1.1 |
| CC[C@@]1(C)CCO[C@@H]2CSCS[C@@H](OC)C[C@@H]21 | 0.0 |

**C14H15N3O (±0.8 kcal/mol)**

| isomer | relative enthalpy (kcal/mol) |
| --- | --- |
| N[C@@H](C(=O)NCc1ccccc1)c1ccncc1 | 13.9 |
| Nc1ccc(CNC(=O)Cc2ccncc2)cc1 | 10.3 |
| CCc1cc(C(=O)Nc2ccccn2)ccc1N | 0.0 |

**C7H11FN3O4PS2 (±0.3 kcal/mol)**

| isomer | relative enthalpy (kcal/mol) |
| --- | --- |
| CP(C)/C(=N\O)NS(=O)(=O)COc1cc(F)sn1 | 6.7 |
| CP(C)/C(=N/O)NS(=O)(=O)COc1cc(F)sn1 | 0.0 |

**C9H17N (±0.2 kcal/mol)**

| isomer | relative enthalpy (kcal/mol) |
| --- | --- |
| CNC1C[C@@H]2CCC[C@H]2C1 | 8.6 |
| CN[C@H]1C[C@H]2CCC[C@H]2C1 | 0.1 |
| CN[C@@H]1C[C@H]2CCC[C@H]2C1 | 0.0 |

**C13H17N3O4S (±0.9 kcal/mol)**

| isomer | relative enthalpy (kcal/mol) |
| --- | --- |
| CC(C)(C)ONc1cccc(NS(=O)(=O)c2ccon2)c1 | 65.6 |
| COC(=O)/C(=C/[C@@H]1C[C@]2(OC)SCC[C@@H]2N1)c1conn1 | 45.8 |
| CC(=O)c1ncnnc1O[C@@H]1CCO[C@H]2CSCC[C@@H]2O1 | 31.2 |
| C[C@@]12C[C@@H](S(C)(=O)=O)N[C@@H]1C[C@H](C(=O)c1ccncn1)O2 | 2.4 |
| CN(c1ccnnc1)[C@@H](OC(=O)[C@@H]1CCCSC1)C(=O)O | 0.0 |

**C9H14F3N (±0.6 kcal/mol)**

| isomer | relative enthalpy (kcal/mol) |
| --- | --- |
| C=C[C@@H](N/C=C\C(C)C)C(F)(F)F | 33.4 |
| C=C[C@@H](N/C=C/C(F)(F)F)C(C)C | 30.0 |
| FC(F)(F)C1CCN(C2CC2)CC1 | 24.7 |
| CN(C)[C@@H]1C=CCC[C@H]1C(F)(F)F | 23.8 |
| FC(F)(F)N1CCC(C2CC2)CC1 | 23.2 |
| FC(F)(F)[C@@H]1CCC[C@H](C2CC2)N1 | 20.9 |
| FC(F)(F)[C@@]12CCC[C@@H]1CCNC2 | 3.4 |
| FC(F)(F)[C@@H]1NCC[C@@H]2CCC[C@H]21 | 3.2 |
| FC(F)(F)N1CCC[C@@H]2CCC[C@@H]21 | 2.1 |
| FC(F)(F)[C@@H]1CN[C@H]2CCC[C@H]2C1 | 1.0 |
| C[C@@H]1CC[C@@H]2CCN[C@@]21C(F)(F)F | 0.0 |

**C4H11N3O (±0.18 kcal/mol)**

| isomer | relative enthalpy (kcal/mol) |
| --- | --- |
| CN(C)/C(CN)=N\O | 3.3 |
| CN(C)/C(CN)=N/O | 0.0 |

**C12H17N4O5PS2 (±0.3 kcal/mol)**

| isomer | relative enthalpy (kcal/mol) |
| --- | --- |
| C[P@@](CCO)[C@@H]1[C@H](C#N)[C@@H]1NS(=O)(=O)c1cc(S(N)(=O)=O)ccn1 | 5.9 |
| C[P@@](CCO)[C@@H]1[C@H](C#N)[C@H]1NS(=O)(=O)c1cc(S(N)(=O)=O)ccn1 | 5.0 |
| C[P@@](CCO)[C@@H]1[C@@H](C#N)[C@H]1NS(=O)(=O)c1cc(S(N)(=O)=O)ccn1 | 4.7 |
| C[P@@](CCO)[C@H]1[C@@H](C#N)[C@@H]1NS(=O)(=O)c1cc(S(N)(=O)=O)ccn1 | 0.0 |